Vibrations (calculated, gas phase, harmonic)

C=C/C=C(/C=O)C(C)=O, C7H8O2

Frequencies (harmonic, cm-1): 44, 92, 130, 136, 178, 233, 274, 285, 352, 402, 439, 530, 615, 687, 711, 744, 933, 961, 966, 1008, 1019, 1035, 1049, 1142, 1202, 1261, 1319, 1380, 1403, 1423, 1460, 1469, 1479, 1620, 1671, 1744, 1745, 2922, 3056, 3122, 3132, 3148, 3166, 3222, 3249
Zero-point energy: 3.605 eV
Entropy at 298.15 K (vibrations below 60 cm^-1 counted as 60): 404.3 J/(mol K)
Rotational constants (GHz): 2.565, 1.122, 0.815

C=C/C=C(\C=O)C(C)C, C8H12O

Frequencies (harmonic, cm-1): 61, 102, 147, 158, 173, 215, 239, 282, 292, 331, 381, 415, 501, 568, 664, 674, 767, 915, 926, 935, 943, 971, 984, 1005, 1016, 1097, 1144, 1159, 1204, 1255, 1328, 1334, 1341, 1395, 1408, 1420, 1441, 1462, 1495, 1500, 1515, 1521, 1631, 1683, 1726, 2984, 3032, 3033, 3048, 3103, 3108, 3118, 3134, 3149, 3154, 3197, 3248
Zero-point energy: 4.899 eV
Entropy at 298.15 K (vibrations below 60 cm^-1 counted as 60): 413.7 J/(mol K)
Rotational constants (GHz): 2.107, 1.096, 0.797

C=C/C=C(/C=O)C(F)F, C6H6F2O

Frequencies (harmonic, cm-1): 48, 90, 134, 148, 200, 238, 290, 322, 428, 488, 581, 589, 687, 715, 914, 931, 960, 1006, 1013, 1030, 1092, 1124, 1161, 1249, 1331, 1350, 1399, 1410, 1454, 1474, 1641, 1692, 1741, 2944, 3135, 3145, 3151, 3208, 3251
Zero-point energy: 2.961 eV
Entropy at 298.15 K (vibrations below 60 cm^-1 counted as 60): 395.1 J/(mol K)
Rotational constants (GHz): 2.150, 1.182, 0.883